# Computed conformers (isolated molecules, atoms numbered as in the SMILES, hydrogens last, ±0.004 eV)

## O=CCC[C@H](Cl)CC(=O)O

conformer: shape | ΔE (eV)
1: O1-C2-C3-C4 -1°; C2-C3-C4-C5 -179°; C3-C4-C5-Cl6 -64°; C4-C5-C7-C8 -71°; C5-C7-C8-O9 -16° | 0.000
2: O1-C2-C3-C4 1°; C2-C3-C4-C5 -174°; C3-C4-C5-Cl6 65°; C4-C5-C7-C8 -65°; C5-C7-C8-O9 -18° | 0.050
3: O1-C2-C3-C4 -120°; C2-C3-C4-C5 -172°; C3-C4-C5-Cl6 -64°; C4-C5-C7-C8 -72°; C5-C7-C8-O9 -7° | 0.067
4: O1-C2-C3-C4 -1°; C2-C3-C4-C5 -178°; C3-C4-C5-Cl6 63°; C4-C5-C7-C8 -175°; C5-C7-C8-O9 -133° | 0.076
5: O1-C2-C3-C4 -144°; C2-C3-C4-C5 78°; C3-C4-C5-Cl6 -67°; C4-C5-C7-C8 -72°; C5-C7-C8-O9 -9° | 0.085

## Br[C@H](CC[C@H]1CO1)C1CC1

1: Br1-C2-C3-C4 67°; C2-C3-C4-C5 69°; C3-C4-C5-C6 -145°; Br1-C2-C8-C9 -81° | 0.000
2: Br1-C2-C3-C4 63°; C2-C3-C4-C5 175°; C3-C4-C5-C6 -142°; Br1-C2-C8-C9 -81° | 0.002
3: Br1-C2-C3-C4 174°; C2-C3-C4-C5 -180°; C3-C4-C5-C6 -146°; Br1-C2-C8-C9 -76° | 0.042
4: Br1-C2-C3-C4 -66°; C2-C3-C4-C5 178°; C3-C4-C5-C6 -142°; Br1-C2-C8-C9 -152° | 0.048
5: Br1-C2-C3-C4 175°; C2-C3-C4-C5 -67°; C3-C4-C5-C6 -136°; Br1-C2-C8-C9 -75° | 0.065

## Br[C@H](CC[C@@H]1CO1)C1CC1

1: Br1-C2-C3-C4 170°; C2-C3-C4-C5 -68°; C3-C4-C5-C6 151°; Br1-C2-C8-C9 -146° | 0.000
2: Br1-C2-C3-C4 59°; C2-C3-C4-C5 53°; C3-C4-C5-C6 132°; Br1-C2-C8-C9 -149° | 0.001
3: Br1-C2-C3-C4 63°; C2-C3-C4-C5 61°; C3-C4-C5-C6 -99°; Br1-C2-C8-C9 -149° | 0.018
4: Br1-C2-C3-C4 175°; C2-C3-C4-C5 -177°; C3-C4-C5-C6 -93°; Br1-C2-C8-C9 -77° | 0.055
5: Br1-C2-C3-C4 59°; C2-C3-C4-C5 56°; C3-C4-C5-C6 135°; Br1-C2-C8-C9 -32° | 0.068

## C#CC#Cn1cc2ccc(CCO)nc2c1

1: C9-C10-C11-C12 167°; C10-C11-C12-O13 66°; C11-C12-O13-H25 -62°; hydrogen bond O13-H···N14 2.07 Å | 0.000
2: C9-C10-C11-C12 -99°; C10-C11-C12-O13 63°; C11-C12-O13-H25 -68° | 0.124
3: C9-C10-C11-C12 -81°; C10-C11-C12-O13 68°; C11-C12-O13-H25 -173° | 0.141
4: C9-C10-C11-C12 -177°; C10-C11-C12-O13 180°; C11-C12-O13-H25 180° | 0.146